Calculated enthalpies of isomers (isolated molecules, 298.15 K):

C12H16N2 (±1 kJ/mol):

isomer,enthalpy above the lowest of these (kJ/mol)
c1cc2c(cn1)[C@H]1CCCC[C@H]1NC2,0.0
c1cc2c(cn1)[C@H]1CCCC[C@@H]1NC2,1.3

C16H19N3O2S (±4 kJ/mol):

isomer,enthalpy above the lowest of these (kJ/mol)
Cc1nc(O)cc(CCCc2ccncc2)c1SCC(N)=O,0.0
NC(=O)N1CCCC[C@H]1/C=N/c1cc2cccc(CO)c2s1,45.7
CCOc1[nH]c(NC(=O)c2ccccc2SC)c2c1NCC2,164.0
Cc1c[nH]nc1/C=C/c1c(S(C)(=O)=O)ccc2c1CCNC2,198.1

C9H12O3 (±0.9 kJ/mol):

isomer,enthalpy above the lowest of these (kJ/mol)
O=C(O)C[C@H]1C[C@@H]1/C=C/[C@H]1CO1,0.0
O=C(O)C[C@H]1C[C@H]1/C=C/[C@H]1CO1,0.6
O=C(O)C[C@H]1C[C@H]1/C=C\[C@H]1CO1,3.8
O=C(O)C[C@H]1C[C@H]1/C=C\[C@@H]1CO1,4.0

C5H5F3O3 (±0.9 kJ/mol):

isomer,enthalpy above the lowest of these (kJ/mol)
O=C1O[C@H](O)C[C@H]1C(F)(F)F,0.0
O=C1O[C@H](O)C[C@@H]1C(F)(F)F,8.2